Calculated bond dissociation enthalpies of C=CC(CN)N=C=O (isolated molecules, 298.15 K, ±0.02 eV)

| bond | radicals formed | bond dissociation enthalpy (eV) |
| --- | --- | --- |
| C-C | [CH]=C + NC[CH]N=C=O | 4.033 |
| C-C | C=C[CH]N=C=O + [CH2]N | 2.800 |
| C-N | [CH2]C(C=C)N=C=O + [NH2] | 3.824 |
| C-N | C=C[CH]CN + [N]=C=O | 3.439 |
| C-H | [CH]=CC(CN)N=C=O + [H] | 4.829 |
| C-H | C=[C]C(CN)N=C=O + [H] | 4.677 |
| C-H | C=C[C](CN)N=C=O + [H] | 3.385 |
| C-H | C=CC([CH]N)N=C=O + [H] | 4.010 |
| N-H | C=CC(C[NH])N=C=O + [H] | 4.324 |